Isomers of C13H23ClFNO2S, computed (isolated molecules, 298.15 K, ±0.013 eV)

isomer	enthalpy above the lowest of these (eV)
CC(C)(C)CC(C)(C)[C@]1([N+](=O)[O-])CSCC[C@]1(F)Cl	0.077
CC(C)(C)CC(C)(C)[C@]1([N+](=O)[O-])CSCC[C@@]1(F)Cl	0.000